# Conformers of NC(=O)N1CNC[C@H]2CC[C@H]3O[C@@H]3C[C@@H]21 (calculated, isolated molecules, atoms numbered as in the SMILES, hydrogens last, from a machine-learned potential, ±0.004 eV)

conformer: shape | ΔE (eV)
1: H16-N1-C2-O3 148°; N1-C2-N4-C5 -44° | 0.000
2: H16-N1-C2-O3 13°; N1-C2-N4-C5 -173° | 0.043
3: H16-N1-C2-O3 -15°; N1-C2-N4-C5 23° | 0.071
4: H16-N1-C2-O3 -145°; N1-C2-N4-C5 -175° | 0.130